**Calculated electron affinities of radicals (isolated molecules, 298.15 K, ±0.6 kcal/mol)**

radical: anion | electron affinity (kcal/mol)
[CH2]C(=O)C(c1ccccc1)P(C)C: [CH2-]C(=O)C(c1ccccc1)P(C)C | 50.9
CC(=O)[C](c1ccccc1)P(C)C: CC(=O)[C-](c1ccccc1)P(C)C | 51.7